Geometry (computed, isolated molecules, Å, at the energy minimum)

21
C9H9FOS
H -1.523 -0.541 -4.130
C -0.211 -0.264 1.822
C -1.195 1.032 -0.886
C -0.201 1.584 0.114
C 0.397 -1.331 2.471
O -2.318 0.709 -0.605
C 0.477 0.445 0.837
C 2.386 -1.000 1.159
C 1.697 -1.701 2.142
H -2.498 -0.405 -2.618
H -0.763 2.202 0.812
F -2.681 1.086 -3.951
H 3.397 -1.281 0.900
H -1.225 0.020 2.072
H 2.170 -2.529 2.650
H -0.144 -1.872 3.235
H 0.536 2.202 -0.397
H 2.314 0.610 -0.258
C 1.776 0.067 0.509
C -1.899 0.123 -3.356
S -0.493 0.846 -2.521

Structure: O=C(Cc1ccccc1)SCF

25
C10H9F3O2S
C 3.333 -2.222 -0.673
H -2.291 0.345 4.005
O 2.089 -2.105 -1.161
F 4.196 -2.670 -1.594
F 3.826 -1.062 -0.228
C -2.542 0.439 0.626
C -1.048 1.493 -1.104
C -0.903 1.321 2.690
O -0.864 -0.649 -2.179
H -3.173 0.089 -0.180
C -2.042 0.579 2.979
H 2.847 -1.041 -2.776
H -0.420 2.381 -1.160
S 1.461 0.483 -1.592
H -0.262 1.666 3.489
C 1.931 -1.140 -2.200
C -2.860 0.137 1.944
H 0.302 2.202 1.147
C -0.586 1.625 1.371
C -1.405 1.191 0.331
F 3.307 -3.081 0.326
C -0.317 0.310 -1.704
H -1.946 1.651 -1.700
H -3.746 -0.442 2.163
H 1.115 -1.500 -2.819

Structure: O=C(Cc1ccccc1)SCOC(F)(F)F

22
C7H9BO3S2
O -2.754 -2.322 0.899
H -2.990 -0.411 -1.976
H -4.340 -3.394 -0.550
B -3.105 -1.925 -0.347
S -0.747 -0.872 -1.508
C 2.041 0.729 0.080
C 1.558 -0.684 -0.046
H 1.948 -1.278 0.780
C 2.695 2.766 0.984
H -2.520 0.237 -0.397
C 2.313 1.419 1.229
O -0.543 -0.635 1.108
H 1.888 -1.129 -0.985
S 2.243 1.730 -1.303
H 2.958 4.007 -0.814
C 0.042 -0.729 0.048
O -4.028 -2.636 -1.049
H -2.069 -1.748 1.266
C 2.702 3.072 -0.346
H 2.957 3.472 1.757
C -2.483 -0.642 -1.041
H 2.234 0.975 2.210

Structure: O=C(Cc1cccs1)SCB(O)O

21
C8H8F2OS2
H 3.888 -0.758 -0.630
H 1.639 1.058 -1.643
C 2.535 0.450 -1.745
C -2.285 -1.093 0.434
C 3.044 -0.101 -0.436
C -1.569 -0.069 0.989
H -4.110 1.333 -0.997
O 1.182 1.433 1.006
C -0.368 -0.180 1.878
H -4.027 -1.292 -0.919
F 3.512 1.208 -2.307
S -2.186 1.457 0.492
H 3.347 0.722 0.206
H -2.056 -2.133 0.615
C -3.411 0.722 -0.452
F 2.274 -0.565 -2.607
C -3.347 -0.640 -0.395
C 0.874 0.274 1.134
S 1.790 -1.064 0.420
H -0.463 0.454 2.760
H -0.260 -1.216 2.196

Structure: O=C(Cc1cccs1)SCC(F)F

22
C8H7F3O2S2
S 0.832 -0.221 -1.822
H -1.268 -0.997 2.052
C -0.875 3.250 -1.713
O -1.615 -0.750 -0.961
C 1.868 -1.258 3.172
C 0.560 -0.888 3.304
C -0.134 1.153 -2.412
C -0.465 -1.095 -0.949
F -0.807 4.100 -0.708
H 0.166 -0.403 4.184
H -1.148 0.807 -2.601
O -0.143 2.170 -1.402
C 0.052 -2.285 -0.169
H 2.669 -1.138 3.881
C -0.216 -1.213 2.159
S 2.160 -1.998 1.659
H 0.867 -2.762 -0.714
H 0.337 1.529 -3.317
F -2.159 2.955 -1.935
C 0.520 -1.829 1.183
H -0.771 -2.993 -0.077
F -0.429 3.864 -2.817

Structure: O=C(Cc1cccs1)SCOC(F)(F)F